Bond strengths, computed (gas phase, 298.15 K, from a machine-learned potential, ±2 kJ/mol)

**CSCCCCC(C)C**

{"bond": "C-S", "radicals_formed": "C[S] + [CH2]CCCC(C)C", "bond_dissociation_enthalpy_kj_per_mol": 304}
{"bond": "C-S", "radicals_formed": "[CH3] + CC(C)CCCC[S]", "bond_dissociation_enthalpy_kj_per_mol": 305}
{"bond": "C-C", "radicals_formed": "[CH2]SC + [CH2]CCC(C)C", "bond_dissociation_enthalpy_kj_per_mol": 341}
{"bond": "C-C", "radicals_formed": "[CH2]CCCSC + C[CH]C", "bond_dissociation_enthalpy_kj_per_mol": 365}
{"bond": "C-C", "radicals_formed": "[CH2]CSC + [CH2]CC(C)C", "bond_dissociation_enthalpy_kj_per_mol": 367}
{"bond": "C-C", "radicals_formed": "C[CH]CCCCSC + [CH3]", "bond_dissociation_enthalpy_kj_per_mol": 367}
{"bond": "C-C", "radicals_formed": "[CH2]CCSC + [CH2]C(C)C", "bond_dissociation_enthalpy_kj_per_mol": 371}
{"bond": "C-H", "radicals_formed": "CS[CH]CCCC(C)C + [H]", "bond_dissociation_enthalpy_kj_per_mol": 388}
{"bond": "C-H", "radicals_formed": "[CH2]SCCCCC(C)C + [H]", "bond_dissociation_enthalpy_kj_per_mol": 390}
{"bond": "C-H", "radicals_formed": "CSCCCC[C](C)C + [H]", "bond_dissociation_enthalpy_kj_per_mol": 405}
{"bond": "C-H", "radicals_formed": "CSC[CH]CCC(C)C + [H]", "bond_dissociation_enthalpy_kj_per_mol": 408}
{"bond": "C-H", "radicals_formed": "CSCC[CH]CC(C)C + [H]", "bond_dissociation_enthalpy_kj_per_mol": 412}
{"bond": "C-H", "radicals_formed": "CSCCC[CH]C(C)C + [H]", "bond_dissociation_enthalpy_kj_per_mol": 414}
{"bond": "C-H", "radicals_formed": "[CH2]C(C)CCCCSC + [H]", "bond_dissociation_enthalpy_kj_per_mol": 426}

**CSCCCCC(F)(F)F**

{"bond": "C-S", "radicals_formed": "C[S] + [CH2]CCCC(F)(F)F", "bond_dissociation_enthalpy_kj_per_mol": 303}
{"bond": "C-S", "radicals_formed": "[CH3] + FC(F)(F)CCCC[S]", "bond_dissociation_enthalpy_kj_per_mol": 306}
{"bond": "C-C", "radicals_formed": "[CH2]SC + [CH2]CCC(F)(F)F", "bond_dissociation_enthalpy_kj_per_mol": 341}
{"bond": "C-C", "radicals_formed": "[CH2]CSC + [CH2]CC(F)(F)F", "bond_dissociation_enthalpy_kj_per_mol": 372}
{"bond": "C-H", "radicals_formed": "CS[CH]CCCC(F)(F)F + [H]", "bond_dissociation_enthalpy_kj_per_mol": 385}
{"bond": "C-C", "radicals_formed": "[CH2]CCSC + [CH2]C(F)(F)F", "bond_dissociation_enthalpy_kj_per_mol": 388}
{"bond": "C-H", "radicals_formed": "[CH2]SCCCCC(F)(F)F + [H]", "bond_dissociation_enthalpy_kj_per_mol": 390}
{"bond": "C-H", "radicals_formed": "CSC[CH]CCC(F)(F)F + [H]", "bond_dissociation_enthalpy_kj_per_mol": 409}
{"bond": "C-H", "radicals_formed": "CSCC[CH]CC(F)(F)F + [H]", "bond_dissociation_enthalpy_kj_per_mol": 417}
{"bond": "C-C", "radicals_formed": "[CH2]CCCSC + F[C](F)F", "bond_dissociation_enthalpy_kj_per_mol": 425}
{"bond": "C-H", "radicals_formed": "CSCCC[CH]C(F)(F)F + [H]", "bond_dissociation_enthalpy_kj_per_mol": 427}
{"bond": "C-F", "radicals_formed": "CSCCCC[C](F)F + [F]", "bond_dissociation_enthalpy_kj_per_mol": 534}

**CSCCCCC(N)=O**

{"bond": "C-S", "radicals_formed": "C[S] + [CH2]CCCC(N)=O", "bond_dissociation_enthalpy_kj_per_mol": 306}
{"bond": "C-S", "radicals_formed": "[CH3] + NC(=O)CCCC[S]", "bond_dissociation_enthalpy_kj_per_mol": 307}
{"bond": "C-C", "radicals_formed": "[CH2]SC + [CH2]CCC(N)=O", "bond_dissociation_enthalpy_kj_per_mol": 343}
{"bond": "C-C", "radicals_formed": "[CH2]CCSC + [CH2]C(N)=O", "bond_dissociation_enthalpy_kj_per_mol": 362}
{"bond": "C-C", "radicals_formed": "[CH2]CCCSC + N[C]=O", "bond_dissociation_enthalpy_kj_per_mol": 367}
{"bond": "C-C", "radicals_formed": "[CH2]CSC + [CH2]CC(N)=O", "bond_dissociation_enthalpy_kj_per_mol": 371}
{"bond": "C-H", "radicals_formed": "CS[CH]CCCC(N)=O + [H]", "bond_dissociation_enthalpy_kj_per_mol": 384}
{"bond": "C-H", "radicals_formed": "[CH2]SCCCCC(N)=O + [H]", "bond_dissociation_enthalpy_kj_per_mol": 392}
{"bond": "C-H", "radicals_formed": "CSCCC[CH]C(N)=O + [H]", "bond_dissociation_enthalpy_kj_per_mol": 395}
{"bond": "C-H", "radicals_formed": "CSC[CH]CCC(N)=O + [H]", "bond_dissociation_enthalpy_kj_per_mol": 406}
{"bond": "C-H", "radicals_formed": "CSCC[CH]CC(N)=O + [H]", "bond_dissociation_enthalpy_kj_per_mol": 409}
{"bond": "C-N", "radicals_formed": "CSCCCC[C]=O + [NH2]", "bond_dissociation_enthalpy_kj_per_mol": 411}
{"bond": "N-H", "radicals_formed": "CSCCCCC([NH])=O + [H]", "bond_dissociation_enthalpy_kj_per_mol": 465}

**CSCCCCC=O**

{"bond": "C-S", "radicals_formed": "[CH3] + O=CCCCC[S]", "bond_dissociation_enthalpy_kj_per_mol": 308}
{"bond": "C-S", "radicals_formed": "C[S] + [CH2]CCCC=O", "bond_dissociation_enthalpy_kj_per_mol": 308}
{"bond": "C-C", "radicals_formed": "[CH2]SC + [CH2]CCC=O", "bond_dissociation_enthalpy_kj_per_mol": 344}
{"bond": "C-C", "radicals_formed": "[CH2]CCSC + [CH2]C=O", "bond_dissociation_enthalpy_kj_per_mol": 349}
{"bond": "C-C", "radicals_formed": "[CH2]CCCSC + [CH]=O", "bond_dissociation_enthalpy_kj_per_mol": 354}
{"bond": "C-C", "radicals_formed": "[CH2]CSC + [CH2]CC=O", "bond_dissociation_enthalpy_kj_per_mol": 371}
{"bond": "C-H", "radicals_formed": "CSCCCC[C]=O + [H]", "bond_dissociation_enthalpy_kj_per_mol": 374}
{"bond": "C-H", "radicals_formed": "CSCCC[CH]C=O + [H]", "bond_dissociation_enthalpy_kj_per_mol": 378}
{"bond": "C-H", "radicals_formed": "CS[CH]CCCC=O + [H]", "bond_dissociation_enthalpy_kj_per_mol": 387}
{"bond": "C-H", "radicals_formed": "[CH2]SCCCCC=O + [H]", "bond_dissociation_enthalpy_kj_per_mol": 395}
{"bond": "C-H", "radicals_formed": "CSC[CH]CCC=O + [H]", "bond_dissociation_enthalpy_kj_per_mol": 407}
{"bond": "C-H", "radicals_formed": "CSCC[CH]CC=O + [H]", "bond_dissociation_enthalpy_kj_per_mol": 419}

**CSCCCCCl**

{"bond": "C-S", "radicals_formed": "C[S] + [CH2]CCCCl", "bond_dissociation_enthalpy_kj_per_mol": 306}
{"bond": "C-S", "radicals_formed": "[CH3] + [S]CCCCCl", "bond_dissociation_enthalpy_kj_per_mol": 307}
{"bond": "C-C", "radicals_formed": "[CH2]SC + [CH2]CCCl", "bond_dissociation_enthalpy_kj_per_mol": 344}
{"bond": "C-Cl", "radicals_formed": "[CH2]CCCSC + [Cl]", "bond_dissociation_enthalpy_kj_per_mol": 358}
{"bond": "C-C", "radicals_formed": "[CH2]CSC + [CH2]CCl", "bond_dissociation_enthalpy_kj_per_mol": 371}
{"bond": "C-C", "radicals_formed": "[CH2]CCSC + [CH2]Cl", "bond_dissociation_enthalpy_kj_per_mol": 373}
{"bond": "C-H", "radicals_formed": "CS[CH]CCCCl + [H]", "bond_dissociation_enthalpy_kj_per_mol": 387}
{"bond": "C-H", "radicals_formed": "[CH2]SCCCCCl + [H]", "bond_dissociation_enthalpy_kj_per_mol": 391}
{"bond": "C-H", "radicals_formed": "CSCCC[CH]Cl + [H]", "bond_dissociation_enthalpy_kj_per_mol": 408}
{"bond": "C-H", "radicals_formed": "CSC[CH]CCCl + [H]", "bond_dissociation_enthalpy_kj_per_mol": 409}
{"bond": "C-H", "radicals_formed": "CSCC[CH]CCl + [H]", "bond_dissociation_enthalpy_kj_per_mol": 411}

**CSCCCCN(C)C**

{"bond": "C-S", "radicals_formed": "[CH3] + CN(C)CCCC[S]", "bond_dissociation_enthalpy_kj_per_mol": 306}
{"bond": "C-S", "radicals_formed": "C[S] + [CH2]CCCN(C)C", "bond_dissociation_enthalpy_kj_per_mol": 307}
{"bond": "C-N", "radicals_formed": "C[N]CCCCSC + [CH3]", "bond_dissociation_enthalpy_kj_per_mol": 327}
{"bond": "C-N", "radicals_formed": "[CH2]CCCSC + C[N]C", "bond_dissociation_enthalpy_kj_per_mol": 334}
{"bond": "C-C", "radicals_formed": "[CH2]CCSC + [CH2]N(C)C", "bond_dissociation_enthalpy_kj_per_mol": 341}
{"bond": "C-C", "radicals_formed": "[CH2]SC + [CH2]CCN(C)C", "bond_dissociation_enthalpy_kj_per_mol": 343}
{"bond": "C-C", "radicals_formed": "[CH2]CSC + [CH2]CN(C)C", "bond_dissociation_enthalpy_kj_per_mol": 370}
{"bond": "C-H", "radicals_formed": "CSCCC[CH]N(C)C + [H]", "bond_dissociation_enthalpy_kj_per_mol": 385}
{"bond": "C-H", "radicals_formed": "CS[CH]CCCN(C)C + [H]", "bond_dissociation_enthalpy_kj_per_mol": 388}
{"bond": "C-H", "radicals_formed": "[CH2]SCCCCN(C)C + [H]", "bond_dissociation_enthalpy_kj_per_mol": 390}
{"bond": "C-H", "radicals_formed": "[CH2]N(C)CCCCSC + [H]", "bond_dissociation_enthalpy_kj_per_mol": 392}
{"bond": "C-H", "radicals_formed": "CSC[CH]CCN(C)C + [H]", "bond_dissociation_enthalpy_kj_per_mol": 403}
{"bond": "C-H", "radicals_formed": "CSCC[CH]CN(C)C + [H]", "bond_dissociation_enthalpy_kj_per_mol": 410}

**CSCCCCNC(C)=O**

{"bond": "C-S", "radicals_formed": "[CH3] + CC(=O)NCCCC[S]", "bond_dissociation_enthalpy_kj_per_mol": 304}
{"bond": "C-S", "radicals_formed": "C[S] + [CH2]CCCNC(C)=O", "bond_dissociation_enthalpy_kj_per_mol": 307}
{"bond": "C-C", "radicals_formed": "[CH2]SC + [CH2]CCNC(C)=O", "bond_dissociation_enthalpy_kj_per_mol": 344}
{"bond": "C-C", "radicals_formed": "[CH2]CCSC + [CH2]NC(C)=O", "bond_dissociation_enthalpy_kj_per_mol": 351}
{"bond": "C-C", "radicals_formed": "CSCCCCN[C]=O + [CH3]", "bond_dissociation_enthalpy_kj_per_mol": 369}
{"bond": "C-C", "radicals_formed": "[CH2]CSC + [CH2]CNC(C)=O", "bond_dissociation_enthalpy_kj_per_mol": 375}
{"bond": "C-H", "radicals_formed": "CSCCC[CH]NC(C)=O + [H]", "bond_dissociation_enthalpy_kj_per_mol": 382}
{"bond": "C-H", "radicals_formed": "CS[CH]CCCNC(C)=O + [H]", "bond_dissociation_enthalpy_kj_per_mol": 386}
{"bond": "C-H", "radicals_formed": "[CH2]SCCCCNC(C)=O + [H]", "bond_dissociation_enthalpy_kj_per_mol": 392}
{"bond": "C-N", "radicals_formed": "[CH2]CCCSC + CC([NH])=O", "bond_dissociation_enthalpy_kj_per_mol": 404}
{"bond": "C-N", "radicals_formed": "CSCCCC[NH] + C[C]=O", "bond_dissociation_enthalpy_kj_per_mol": 405}
{"bond": "C-H", "radicals_formed": "CSC[CH]CCNC(C)=O + [H]", "bond_dissociation_enthalpy_kj_per_mol": 409}
{"bond": "C-H", "radicals_formed": "[CH2]C(=O)NCCCCSC + [H]", "bond_dissociation_enthalpy_kj_per_mol": 414}
{"bond": "C-H", "radicals_formed": "CSCC[CH]CNC(C)=O + [H]", "bond_dissociation_enthalpy_kj_per_mol": 415}
{"bond": "N-H", "radicals_formed": "CSCCCC[N]C(C)=O + [H]", "bond_dissociation_enthalpy_kj_per_mol": 447}

**CSCCCCOC(C)=O**

{"bond": "C-S", "radicals_formed": "C[S] + [CH2]CCCOC(C)=O", "bond_dissociation_enthalpy_kj_per_mol": 305}
{"bond": "C-S", "radicals_formed": "[CH3] + CC(=O)OCCCC[S]", "bond_dissociation_enthalpy_kj_per_mol": 305}
{"bond": "C-C", "radicals_formed": "[CH2]SC + [CH2]CCOC(C)=O", "bond_dissociation_enthalpy_kj_per_mol": 343}
{"bond": "C-C", "radicals_formed": "[CH2]CSC + [CH2]COC(C)=O", "bond_dissociation_enthalpy_kj_per_mol": 374}
{"bond": "C-O", "radicals_formed": "[CH2]CCCSC + CC([O])=O", "bond_dissociation_enthalpy_kj_per_mol": 374}
{"bond": "C-C", "radicals_formed": "[CH2]CCSC + [CH2]OC(C)=O", "bond_dissociation_enthalpy_kj_per_mol": 375}
{"bond": "C-H", "radicals_formed": "CS[CH]CCCOC(C)=O + [H]", "bond_dissociation_enthalpy_kj_per_mol": 387}
{"bond": "C-H", "radicals_formed": "[CH2]SCCCCOC(C)=O + [H]", "bond_dissociation_enthalpy_kj_per_mol": 392}
{"bond": "C-C", "radicals_formed": "CSCCCCO[C]=O + [CH3]", "bond_dissociation_enthalpy_kj_per_mol": 393}
{"bond": "C-H", "radicals_formed": "CSC[CH]CCOC(C)=O + [H]", "bond_dissociation_enthalpy_kj_per_mol": 408}
{"bond": "C-H", "radicals_formed": "CSCCC[CH]OC(C)=O + [H]", "bond_dissociation_enthalpy_kj_per_mol": 411}
{"bond": "C-H", "radicals_formed": "[CH2]C(=O)OCCCCSC + [H]", "bond_dissociation_enthalpy_kj_per_mol": 414}
{"bond": "C-H", "radicals_formed": "CSCC[CH]COC(C)=O + [H]", "bond_dissociation_enthalpy_kj_per_mol": 415}
{"bond": "C-O", "radicals_formed": "CSCCCC[O] + C[C]=O", "bond_dissociation_enthalpy_kj_per_mol": 419}